**Bond lengths and angles, calculated (isolated molecules, atoms numbered as in the SMILES, hydrogens last)**

CN(/C=C/OC(F)(F)F)CCC(=O)O:

{"bond": "C1-N2", "length_angstrom": 1.445}
{"bond": "N2-C3", "length_angstrom": 1.379}
{"bond": "C3=C4", "length_angstrom": 1.337}
{"bond": "C4-O5", "length_angstrom": 1.403}
{"bond": "O5-C6", "length_angstrom": 1.342}
{"bond": "C6-F7", "length_angstrom": 1.334}
{"bond": "C6-F8", "length_angstrom": 1.339}
{"bond": "C6-F9", "length_angstrom": 1.321}
{"bond": "N2-C10", "length_angstrom": 1.451}
{"bond": "C10-C11", "length_angstrom": 1.530}
{"bond": "C11-C12", "length_angstrom": 1.505}
{"bond": "C12=O13", "length_angstrom": 1.203}
{"bond": "C12-O14", "length_angstrom": 1.345}

{"angle": "C1-N2-C3", "value_degrees": 116.8}
{"angle": "C1-N2-C10", "value_degrees": 116.2}
{"angle": "C3-N2-C10", "value_degrees": 116.9}
{"angle": "N2-C3-C4", "value_degrees": 125.7}
{"angle": "C3-C4-O5", "value_degrees": 117.8}
{"angle": "C4-O5-C6", "value_degrees": 114.9}
{"angle": "O5-C6-F7", "value_degrees": 112.8}
{"angle": "O5-C6-F8", "value_degrees": 112.4}
{"angle": "O5-C6-F9", "value_degrees": 108.1}
{"angle": "F7-C6-F8", "value_degrees": 106.8}
{"angle": "F7-C6-F9", "value_degrees": 108.4}
{"angle": "F8-C6-F9", "value_degrees": 108.3}
{"angle": "N2-C10-C11", "value_degrees": 114.5}
{"angle": "C10-C11-C12", "value_degrees": 111.6}

CN(/C=C\OC(F)(F)F)CCC(=O)O:

{"bond": "C1-N2", "length_angstrom": 1.451}
{"bond": "N2-C3", "length_angstrom": 1.376}
{"bond": "C3=C4", "length_angstrom": 1.339}
{"bond": "C4-O5", "length_angstrom": 1.402}
{"bond": "O5-C6", "length_angstrom": 1.342}
{"bond": "C6-F7", "length_angstrom": 1.320}
{"bond": "C6-F8", "length_angstrom": 1.337}
{"bond": "C6-F9", "length_angstrom": 1.335}
{"bond": "N2-C10", "length_angstrom": 1.453}
{"bond": "C10-C11", "length_angstrom": 1.525}
{"bond": "C11-C12", "length_angstrom": 1.501}
{"bond": "C12=O13", "length_angstrom": 1.203}
{"bond": "C12-O14", "length_angstrom": 1.348}

{"angle": "C1-N2-C3", "value_degrees": 115.6}
{"angle": "C1-N2-C10", "value_degrees": 115.0}
{"angle": "C3-N2-C10", "value_degrees": 120.4}
{"angle": "N2-C3-C4", "value_degrees": 132.0}
{"angle": "C3-C4-O5", "value_degrees": 122.9}
{"angle": "C4-O5-C6", "value_degrees": 115.0}
{"angle": "O5-C6-F7", "value_degrees": 108.0}
{"angle": "O5-C6-F8", "value_degrees": 112.5}
{"angle": "O5-C6-F9", "value_degrees": 112.6}
{"angle": "F7-C6-F8", "value_degrees": 108.4}
{"angle": "F7-C6-F9", "value_degrees": 108.5}
{"angle": "F8-C6-F9", "value_degrees": 106.8}
{"angle": "N2-C10-C11", "value_degrees": 113.2}
{"angle": "C10-C11-C12", "value_degrees": 111.5}

F[C@@H]1CN=NN1:

{"bond": "F1-C2", "length_angstrom": 1.395}
{"bond": "C2-C3", "length_angstrom": 1.512}
{"bond": "C3-N4", "length_angstrom": 1.478}
{"bond": "N4=N5", "length_angstrom": 1.241}
{"bond": "N5-N6", "length_angstrom": 1.399}
{"bond": "N6-C2", "length_angstrom": 1.422}

{"angle": "F1-C2-C3", "value_degrees": 110.2}
{"angle": "F1-C2-N6", "value_degrees": 111.4}
{"angle": "C3-C2-N6", "value_degrees": 99.7}
{"angle": "C2-C3-N4", "value_degrees": 103.8}
{"angle": "C3-N4-N5", "value_degrees": 109.5}
{"angle": "N4-N5-N6", "value_degrees": 111.2}
{"angle": "N5-N6-C2", "value_degrees": 108.9}

O=C(O)c1cccc(CC(F)F)c1:

{"bond": "O1=C2", "length_angstrom": 1.205}
{"bond": "C2-O3", "length_angstrom": 1.348}
{"bond": "C2-C4", "length_angstrom": 1.483}
{"bond": "C4:C5", "length_angstrom": 1.392}
{"bond": "C5:C6", "length_angstrom": 1.390}
{"bond": "C6:C7", "length_angstrom": 1.389}
{"bond": "C7:C8", "length_angstrom": 1.396}
{"bond": "C8-C9", "length_angstrom": 1.504}
{"bond": "C9-C10", "length_angstrom": 1.509}
{"bond": "C10-F11", "length_angstrom": 1.359}
{"bond": "C10-F12", "length_angstrom": 1.360}
{"bond": "C8:C13", "length_angstrom": 1.390}
{"bond": "C13:C4", "length_angstrom": 1.394}

{"angle": "O1-C2-O3", "value_degrees": 122.3}
{"angle": "O1-C2-C4", "value_degrees": 124.7}
{"angle": "O3-C2-C4", "value_degrees": 113.0}
{"angle": "C2-C4-C5", "value_degrees": 122.0}
{"angle": "C2-C4-C13", "value_degrees": 117.7}
{"angle": "C5-C4-C13", "value_degrees": 120.3}
{"angle": "C4-C5-C6", "value_degrees": 119.3}
{"angle": "C5-C6-C7", "value_degrees": 120.2}
{"angle": "C6-C7-C8", "value_degrees": 120.7}
{"angle": "C7-C8-C9", "value_degrees": 120.8}
{"angle": "C7-C8-C13", "value_degrees": 118.8}
{"angle": "C9-C8-C13", "value_degrees": 120.4}
{"angle": "C8-C9-C10", "value_degrees": 112.0}
{"angle": "C9-C10-F11", "value_degrees": 109.7}

CSCC(=O)N(C)C[S@@](C)=O:

{"bond": "C1-S2", "length_angstrom": 1.802}
{"bond": "S2-C3", "length_angstrom": 1.812}
{"bond": "C3-C4", "length_angstrom": 1.510}
{"bond": "C4=O5", "length_angstrom": 1.225}
{"bond": "C4-N6", "length_angstrom": 1.364}
{"bond": "N6-C7", "length_angstrom": 1.460}
{"bond": "N6-C8", "length_angstrom": 1.434}
{"bond": "C8-S9", "length_angstrom": 1.830}
{"bond": "S9-C10", "length_angstrom": 1.791}
{"bond": "S9=O11", "length_angstrom": 1.486}

{"angle": "C1-S2-C3", "value_degrees": 99.3}
{"angle": "S2-C3-C4", "value_degrees": 110.2}
{"angle": "C3-C4-O5", "value_degrees": 120.4}
{"angle": "C3-C4-N6", "value_degrees": 117.1}
{"angle": "O5-C4-N6", "value_degrees": 122.4}
{"angle": "C4-N6-C7", "value_degrees": 123.4}
{"angle": "C4-N6-C8", "value_degrees": 117.9}
{"angle": "C7-N6-C8", "value_degrees": 118.7}
{"angle": "N6-C8-S9", "value_degrees": 114.7}
{"angle": "C8-S9-C10", "value_degrees": 97.1}
{"angle": "C8-S9-O11", "value_degrees": 106.7}
{"angle": "C10-S9-O11", "value_degrees": 106.6}

ONc1ccnnc1CC[C@@H](Cl)[C@H]1CSC[C@H]1NO:

{"bond": "O1-N2", "length_angstrom": 1.415}
{"bond": "N2-C3", "length_angstrom": 1.395}
{"bond": "C3:C4", "length_angstrom": 1.378}
{"bond": "C4:C5", "length_angstrom": 1.392}
{"bond": "C5:N6", "length_angstrom": 1.327}
{"bond": "N6:N7", "length_angstrom": 1.336}
{"bond": "N7:C8", "length_angstrom": 1.326}
{"bond": "C8-C9", "length_angstrom": 1.498}
{"bond": "C9-C10", "length_angstrom": 1.534}
{"bond": "C10-C11", "length_angstrom": 1.517}
{"bond": "C11-Cl12", "length_angstrom": 1.811}
{"bond": "C11-C13", "length_angstrom": 1.523}
{"bond": "C13-C14", "length_angstrom": 1.531}
{"bond": "C14-S15", "length_angstrom": 1.824}
{"bond": "S15-C16", "length_angstrom": 1.826}
{"bond": "C16-C17", "length_angstrom": 1.522}
{"bond": "C17-N18", "length_angstrom": 1.461}
{"bond": "N18-O19", "length_angstrom": 1.436}
{"bond": "C8:C3", "length_angstrom": 1.411}
{"bond": "C17-C13", "length_angstrom": 1.541}

{"angle": "O1-N2-C3", "value_degrees": 112.2}
{"angle": "N2-C3-C4", "value_degrees": 123.6}
{"angle": "N2-C3-C8", "value_degrees": 119.3}
{"angle": "C4-C3-C8", "value_degrees": 117.0}
{"angle": "C3-C4-C5", "value_degrees": 116.8}
{"angle": "C4-C5-N6", "value_degrees": 124.6}
{"angle": "C5-N6-N7", "value_degrees": 118.3}
{"angle": "N6-N7-C8", "value_degrees": 120.9}
{"angle": "N7-C8-C9", "value_degrees": 116.7}
{"angle": "N7-C8-C3", "value_degrees": 122.5}
{"angle": "C9-C8-C3", "value_degrees": 120.8}
{"angle": "C8-C9-C10", "value_degrees": 110.3}
{"angle": "C9-C10-C11", "value_degrees": 113.7}
{"angle": "C10-C11-Cl12", "value_degrees": 107.8}